Electron affinities of radicals (calculated, gas phase, 298.15 K, from a machine-learned potential, ±0.5 kcal/mol):

radical: anion; electron affinity (kcal/mol)
- CC(C)(C)C([CH]C=O)CCCl: CC(C)(C)C([CH-]C=O)CCCl; 50.1